Geometry, calculated (isolated molecules, Å, at the energy minimum):

30
C7H11BBrF2N5O2S
H -2.907 -0.823 -0.269
N -1.041 -1.741 0.261
C -2.211 -1.626 -0.431
H 1.594 2.302 2.029
H 1.701 0.551 2.257
N -1.231 -3.411 -1.174
H 0.391 2.117 0.018
C -0.485 -2.875 -0.255
C 1.731 1.351 1.519
C -1.418 1.362 1.616
N 2.630 1.047 -0.933
S 3.324 1.288 0.631
F -1.075 1.434 2.945
N -0.580 0.525 0.873
H -1.413 2.374 1.219
H -1.170 -0.971 2.190
C 0.667 1.141 0.424
F -2.684 0.875 1.612
C -0.549 -0.853 1.305
H -0.433 -0.922 -3.299
O 0.143 -0.886 -2.533
B 0.495 0.330 -2.056
O 0.177 1.539 -2.607
N -2.348 -2.599 -1.291
H -0.312 1.504 -3.430
H 1.580 -0.647 -0.394
Br 1.159 -3.534 0.295
H 0.460 -1.179 1.551
H 2.456 1.956 -1.351
C 1.350 0.370 -0.722
SMILES: OB(O)[C@H]1NSC[C@@H]1N(Cn1cnnc1Br)C(F)F